**Computed heats of reaction (gas phase, 298.15 K, ±0.9 kcal/mol)**

reaction: type, reaction enthalpy (kcal/mol), ΔG (kcal/mol)
- CC(=O)Nc1cccc(NC[N+](=O)[O-])c1 + O[N+](=O)[O-] -> CC(=O)Nc1cccc(NC[N+](=O)[O-])c1[N+](=O)[O-] + O: nitration of the aromatic ring with nitric acid, -27.8, -25.6
- CC(=O)Nc1cccc(NC[N+](=O)[O-])c1 + ClCl -> CC(=O)Nc1ccc(Cl)c(NC[N+](=O)[O-])c1 + Cl: chlorination of the aromatic ring, -29.6, -28.9
- CC(=O)Nc1cccc(NC[N+](=O)[O-])c1 + 3 [H][H] -> CC(=O)Nc1cccc(NCN)c1 + 2 O: reduction of the nitro group with hydrogen, -104.1, -100.9
- CC(=O)Nc1cccc(NC[N+](=O)[O-])c1 + O -> CC(=O)O + Nc1cccc(NC[N+](=O)[O-])c1: hydrolysis of the C(=O)-N bond, 1.5, 0.0
- CC(=O)Nc1cccc(NC[N+](=O)[O-])c1 + O[N+](=O)[O-] -> CC(=O)Nc1cc(NC[N+](=O)[O-])cc([N+](=O)[O-])c1 + O: nitration of the aromatic ring with nitric acid, -30.0, -28.4
- CC(=O)Nc1cccc(NC[N+](=O)[O-])c1 + C -> CC + O=CNc1cccc(NC[N+](=O)[O-])c1: exchange of groups with methane, 8.7, 8.5
- CC(=O)Nc1cccc(NC[N+](=O)[O-])c1 + ClCl -> O=C(CCl)Nc1cccc(NC[N+](=O)[O-])c1 + Cl: chlorination of a saturated carbon, -26.9, -25.6
- CC(=O)Nc1cccc(NC[N+](=O)[O-])c1 + ClCl -> CC(=O)Nc1cccc(NC(Cl)[N+](=O)[O-])c1 + Cl: chlorination of a saturated carbon, -24.9, -24.3